Calculated geometry and vibrations (isolated molecules, Å, at the energy minimum)

NCc1[nH]nnc1NC(N)=O, C4H8N6O

Frequencies (harmonic, cm-1): 19, 53, 78, 130, 192, 245, 290, 312, 321, 335, 418, 448, 517, 606, 628, 641, 679, 719, 741, 774, 851, 870, 985, 994, 1031, 1072, 1126, 1143, 1178, 1194, 1242, 1320, 1359, 1369, 1424, 1432, 1463, 1515, 1557, 1635, 1661, 1672, 1783, 3001, 3063, 3511, 3532, 3600, 3649, 3659, 3729
Zero-point energy: 393.4 kJ/mol
Entropy at 298.15 K (vibrations below 60 cm^-1 counted as 60): 428.1 J/(mol K)
Rotational constants (GHz): 2.160, 0.684, 0.529

19
C4H8N6O
H -0.83 2.81 -0.13
O 0.97 -3.52 1.02
H 1.33 -2.54 3.28
N -0.00 0.54 1.76
H -0.04 -0.17 -2.27
H 0.59 2.12 -2.56
N -0.33 1.80 1.56
H 0.09 -1.89 -0.46
C -0.04 -0.12 0.58
H 0.74 -0.94 2.85
N -0.58 1.92 0.27
N 0.24 -1.47 0.44
H -0.76 1.94 -3.46
H -1.70 0.38 -2.06
C -0.65 0.65 -1.88
C 0.77 -2.37 1.36
N 1.03 -1.87 2.59
N -0.41 1.94 -2.51
C -0.42 0.76 -0.41

C=C[C@H](S/C=C/c1ccc([N+](=O)[O-])cc1)[S@](C)=O, C12H13NO3S2

Frequencies (harmonic, cm-1): 18, 25, 33, 54, 59, 63, 79, 119, 143, 172, 180, 208, 216, 239, 252, 277, 310, 335, 358, 391, 394, 417, 453, 487, 506, 533, 596, 640, 666, 694, 698, 718, 760, 795, 823, 833, 849, 866, 881, 888, 946, 948, 954, 976, 981, 992, 999, 1009, 1032, 1102, 1124, 1134, 1143, 1178, 1201, 1226, 1230, 1270, 1313, 1325, 1329, 1341, 1349, 1384, 1440, 1454, 1459, 1466, 1534, 1579, 1636, 1644, 1658, 1683, 3041, 3065, 3147, 3148, 3153, 3160, 3176, 3187, 3192, 3202, 3235, 3236, 3244
Zero-point energy: 605.6 kJ/mol
Entropy at 298.15 K (vibrations below 60 cm^-1 counted as 60): 595.0 J/(mol K)
Rotational constants (GHz): 0.792, 0.122, 0.117

31
C12H13NO3S2
H -3.98 2.72 2.46
C 0.45 -0.51 4.52
O -1.25 2.37 1.62
H -0.61 -2.28 -0.51
C 0.86 0.47 -1.98
H -0.23 -0.85 5.29
N 3.08 0.08 -4.94
S -1.92 -0.92 1.59
H 2.30 -2.35 -4.20
H 1.51 -0.57 4.74
H -2.05 -0.29 3.85
O 3.51 -0.85 -5.61
H 1.95 1.80 -3.27
C 1.05 -1.87 -2.50
C -0.76 -0.39 0.38
H 0.80 -2.90 -2.29
C -0.33 -1.24 -0.57
C 0.53 -0.86 -1.69
H 0.45 1.28 -1.38
H -4.07 1.26 3.48
C 1.69 0.78 -3.04
H -3.76 1.10 1.72
S -1.84 1.87 2.89
H 0.71 0.30 2.60
C -1.44 0.08 3.02
C 2.20 -0.25 -3.82
O 3.34 1.25 -5.14
H -0.51 0.66 0.40
C -3.60 1.71 2.61
C 1.89 -1.58 -3.57
C 0.01 -0.04 3.36

C=C[C@H](S/C=C\c1ccc([N+](=O)[O-])cc1)[S@](C)=O, C12H13NO3S2

Frequencies (harmonic, cm-1): 13, 22, 43, 47, 62, 74, 94, 110, 129, 168, 184, 204, 223, 247, 262, 286, 319, 330, 363, 418, 422, 425, 491, 519, 533, 580, 587, 632, 668, 683, 699, 717, 751, 761, 777, 802, 848, 854, 870, 891, 945, 948, 948, 959, 986, 995, 996, 1031, 1032, 1099, 1110, 1126, 1134, 1189, 1198, 1205, 1240, 1264, 1320, 1329, 1334, 1347, 1384, 1393, 1437, 1456, 1457, 1465, 1533, 1581, 1633, 1646, 1655, 1685, 3048, 3050, 3152, 3160, 3160, 3162, 3167, 3178, 3190, 3203, 3235, 3235, 3244
Zero-point energy: 606.2 kJ/mol
Entropy at 298.15 K (vibrations below 60 cm^-1 counted as 60): 590.2 J/(mol K)
Rotational constants (GHz): 0.772, 0.133, 0.128

31
C12H13NO3S2
C -1.57 -3.74 0.06
H -3.37 -3.97 -0.98
N 0.07 5.21 -1.47
H 0.67 -1.33 2.47
S 1.16 -3.38 0.13
H -1.42 1.33 0.46
H 0.65 -2.05 -1.79
C 0.60 1.83 1.03
H -0.47 -3.16 1.79
O -0.99 5.31 -2.07
C -0.52 -2.91 0.73
H -1.70 3.29 -1.02
H -2.93 -2.23 -0.54
H 2.54 2.66 1.44
H 1.84 -3.35 -2.10
H 0.11 -3.76 -1.97
H -1.34 -4.80 0.07
C 1.45 3.89 0.08
C 0.26 4.04 -0.60
C -0.78 3.13 -0.48
H 1.57 0.81 2.68
C 0.35 -0.58 1.77
C 1.61 2.79 0.90
C 0.90 -3.10 -1.62
C -0.60 2.02 0.34
O 1.25 -4.85 0.32
C -2.68 -3.28 -0.52
C 0.85 0.67 1.88
H 2.23 4.63 -0.03
S -0.78 -1.13 0.56
O 1.00 6.00 -1.55